**Computed bonds broken and formed (isolated molecules, 298.15 K, bond dissociation enthalpies in kJ/mol, machine-learned potential, ±3 kJ/mol)**

CCC(NC(=O)c1ccccc1)OC + methane, C -> toluene, Cc1ccccc1 + CCC(NC=O)OC
Broken: C-C in CCC(NC(=O)c1ccccc1)OC 421.7, C-H in methane, C 438.0
Formed: C-C in toluene, Cc1ccccc1 431.1, C-H in CCC(NC=O)OC 392.3
ΔH = 859.7 - 823.4 = 36.3 kJ/mol

CCC(NC(=O)c1ccccc1)OC(C)=O + water, O -> CC(=O)OC(O)NC(=O)c1ccccc1 + ethane, CC
Broken: C-C in CCC(NC(=O)c1ccccc1)OC(C)=O 367.1, O-H in water, O 496.4
Formed: C-O in CC(=O)OC(O)NC(=O)c1ccccc1 420.4, C-H in ethane, CC 422.8
ΔH = 863.5 - 843.2 = 20.3 kJ/mol